Computed electron affinities of radicals (isolated molecules, 298.15 K, from a machine-learned potential, ±0.018 eV)

radical,anion,electron affinity (eV)
FC(Br)CC[S],FC(Br)CC[S-],2.482